## Isomers, calculated (isolated molecules, 298.15 K, ±0.4 kcal/mol)

### C7H12O3

| isomer | relative enthalpy (kcal/mol) |
| --- | --- |
| C=CO[C@@H](O)/C=C/COC | 54.9 |
| C=CO[C@@H](O)/C=C/CCO | 44.3 |
| C=CCCOC(=O)COC | 31.3 |
| CCCO/C=C/OC(C)=O | 23.9 |
| C=C[C@@H](CC)OC(=O)CO | 15.8 |
| COC[C@@H]1C(=O)OC[C@H]1C | 10.5 |
| CC/C=C/[C@@H](O)OC(C)=O | 6.7 |
| CC(C)COC(=O)CC=O | 5.3 |
| CC(C)[C@@H](O)/C=C/C(=O)O | 3.7 |
| CO[C@@H]1CC[C@H](C(=O)O)C1 | 1.6 |
| COC(=O)[C@@H]1CCC[C@@H]1O | 0.5 |
| CC(=O)O[C@@H](C)CCC=O | 0.0 |

### C13H11F3

| isomer | relative enthalpy (kcal/mol) |
| --- | --- |
| FC(F)(F)[C@H]1C=C[C@H](c2ccccc2)C=C1 | 0.5 |
| FC(F)(F)[C@H]1C=C[C@@H](c2ccccc2)C=C1 | 0.0 |